# Calculated dissociation curves (gas phase, molecules kept rigid in the shapes that they have in contact, zero with the same shapes far apart, ±0.4 kJ/mol)

## CCC[P@@H]Br and trimethylamine, CN(C)C, P···N

distance (Å)  interaction energy (kJ/mol)
2.57          -13
2.77          -22
2.97          -24
3.17          -23
3.37          -21
3.67          -16
3.97          -12
4.47          -8
4.97          -5
5.97          -2
6.97          -1
8.97          0

## C=C(C)C(=C)C and furan, c1ccoc1, C···C

distance (Å)  interaction energy (kJ/mol)
3.18          -5
3.38          -11
3.58          -12
3.78          -12
3.98          -10
4.28          -8
4.58          -6
5.08          -3
5.58          -2
6.58          -1
7.58          0
9.58          0

## O=C1CCCN1 and OC=O, O···H

distance (Å)  interaction energy (kJ/mol)
1.27          -16
1.47          -51
1.67          -58
1.87          -54
2.07          -47
2.37          -36
2.67          -26
3.17          -16
3.67          -10
4.67          -5
5.67          -3
7.67          -1

## c1cnc[nH]1 and indole, c1ccc2[nH]ccc2c1, N···H

distance (Å)  interaction energy (kJ/mol)
1.57          -19
1.77          -37
1.97          -41
2.17          -39
2.37          -34
2.67          -27
2.97          -21
3.47          -14
3.97          -9
4.97          -5
5.97          -3
7.97          -1

## chloroethane, CCCl and dimethyl sulfide, CSC, Cl···S

distance (Å)  interaction energy (kJ/mol)
3.66          -10
3.86          -16
4.06          -17
4.26          -16
4.46          -15
4.76          -12
5.06          -9
5.56          -6
6.06          -3
7.06          -1
8.06          -1
10.06         0

## Brc1cnco1 and acetylene, C#C, N···C

distance (Å)  interaction energy (kJ/mol)
2.86          -5
3.06          -13
3.26          -14
3.46          -13
3.66          -12
3.96          -9
4.26          -6
4.76          -4
5.26          -2
6.26          -1
7.26          -1
9.26          0